Computed bond dissociation enthalpy by substituent (gas phase, 298.15 K, ±2 kJ/mol):

substituent                molecule                     product                                bond dissociation enthalpy (kJ/mol)
4-aminophenyl              COP(OC)OCc1ccc(N)cc1         [CH2]OP(OC)OCc1ccc(N)cc1 + [H]         410.3
4-(trifluoromethyl)phenyl  COP(OC)OCc1ccc(C(F)(F)F)cc1  [CH2]OP(OC)OCc1ccc(C(F)(F)F)cc1 + [H]  410.8
ethynyl                    C#CCOP(OC)OC                 C#CCOP(O[CH2])OC + [H]                 411.0
4-pyridyl                  COP(OC)OCc1ccncc1            [CH2]OP(OC)OCc1ccncc1 + [H]            411.7
difluoromethyl             COP(OC)OCC(F)F               [CH2]OP(OC)OCC(F)F + [H]               413.0

substituent      molecule            product                   bond dissociation enthalpy (kJ/mol)
benzyl           O=C(CO)NCCc1ccccc1  O=[C]CO + [NH]CCc1ccccc1  420.3
hydroxy          O=C(CO)NCO          O=[C]CO + [NH]CO          416.9
methoxycarbonyl  COC(=O)CNC(=O)CO    COC(=O)C[NH] + O=[C]CO    416.3
carbamoyl        NC(=O)CNC(=O)CO     [NH]CC(N)=O + O=[C]CO     410.0
methyl           CCNC(=O)CO          CC[NH] + O=[C]CO          414.4